Conformers of O=C(OCCl)OCOC(F)(F)F (calculated, isolated molecules, atoms numbered as in the SMILES, hydrogens last, ±0.004 eV)

conformer  shape                                                                                   energy above the lowest (eV)
1          O1-C2-O3-C4 4°; C2-O3-C4-Cl5 83°; O1-C2-O6-C7 4°; C2-O6-C7-O8 81°; O6-C7-O8-C9 87°      0.000
2          O1-C2-O3-C4 -4°; C2-O3-C4-Cl5 -83°; O1-C2-O6-C7 4°; C2-O6-C7-O8 81°; O6-C7-O8-C9 84°    0.013
3          O1-C2-O3-C4 -4°; C2-O3-C4-Cl5 -83°; O1-C2-O6-C7 0°; C2-O6-C7-O8 -179°; O6-C7-O8-C9 90°  0.069
4          O1-C2-O3-C4 5°; C2-O3-C4-Cl5 84°; O1-C2-O6-C7 0°; C2-O6-C7-O8 -178°; O6-C7-O8-C9 91°    0.072
5          O1-C2-O3-C4 0°; C2-O3-C4-Cl5 179°; O1-C2-O6-C7 -1°; C2-O6-C7-O8 -177°; O6-C7-O8-C9 89°  0.161